# Reaction thermochemistry (calculated, isolated molecules, 298.15 K, ±3 kJ/mol)

reaction                                                              ΔH (kJ/mol)
CSNC(=S)NC(=O)O + CO -> COC(=O)NC(=S)NSC + O                          -21.3
CSNC(=S)NC(=O)O + O -> CSNC(N)=S + O=C(O)O                            2.9
CSNC(=S)NC(C)C + ClCl -> CSNC(=S)NC(C)CCl + Cl                        -121.7
CSNC(=S)NC(C)C + C -> CC + CCNC(=S)NSC                                24.2
CSNC(=S)NO + ClCl -> ONC(=S)NSCCl + Cl                                -108.1
CSNC(N)=S + ClCl -> NC(=S)NSCCl + Cl                                  -108.8
C[Si](C)(C)NC(=S)NC(=O)O + CO -> COC(=O)NC(=S)N[Si](C)(C)C + O        -20.9
C[Si](C)(C)NC(=S)NC(=O)O + CN -> CNC(=O)NC(=S)N[Si](C)(C)C + O        -25.5
C[Si](C)(C)NC(=S)NC1CCC1 + ClCl -> C[Si](C)(C)NC(=S)NC1CCC1Cl + Cl    -132.3
C[Si](C)(C)NC(=S)NC1CCC1 + ClCl -> C[Si](C)(C)NC(=S)NC1CC(Cl)C1 + Cl  -130.9
C[Si](C)(C)NC(N)=S + ClCl -> C[Si](C)(CCl)NC(N)=S + Cl                -109.3
Cc1ccc(NC(=S)NS(C)=O)cc1 + ClCl -> Cc1ccc(NC(=S)NS(C)=O)cc1Cl + Cl    -123.0
Cc1ccc(NC(=S)NS(C)=O)cc1 + ClCl -> CS(=O)NC(=S)Nc1ccc(CCl)cc1 + Cl    -110.2